# Bonds broken and formed, calculated (gas phase, 298.15 K, bond dissociation enthalpies in kJ/mol, from a machine-learned potential, ±2 kJ/mol)

N#Cc1cocn1 + C → Cc1cocn1 + C#N: ΔH 15.8 kJ/mol
  broken: C-C in N#Cc1cocn1 573.4, C-H in C 438.0
  formed: C-C in Cc1cocn1 467.3, C-H in C#N 528.3

CC1c2c(csc2O)OC1N(O)C(=O)O + C → CC(=O)O + CC1c2c(csc2O)OC1NO: ΔH 23.4 kJ/mol
  broken: C-N in CC1c2c(csc2O)OC1N(O)C(=O)O 330.4, C-H in C 438.0
  formed: C-C in CC(=O)O 392.3, N-H in CC1c2c(csc2O)OC1NO 352.7